Bond lengths and angles, computed (isolated molecules, atoms numbered as in the SMILES, hydrogens last)

OC[C@H]1N[C@H]1[C@H]1CO1:

bond: length (Å)
O1-C2: 1.410
C2-C3: 1.524
C3-N4: 1.470
N4-C5: 1.466
C5-C6: 1.489
C6-C7: 1.463
C7-O8: 1.435
C5-C3: 1.482
O8-C6: 1.432

angle: value (degrees)
O1-C2-C3: 114.5
C2-C3-N4: 119.7
C2-C3-C5: 123.6
N4-C3-C5: 59.5
C3-N4-C5: 60.6
N4-C5-C6: 122.6
N4-C5-C3: 59.8
C6-C5-C3: 123.8
C5-C6-C7: 121.6
C5-C6-O8: 118.6
C7-C6-O8: 59.4
C6-C7-O8: 59.2
C7-O8-C6: 61.4

OC[C@H]1N[C@H]1[C@@H]1CO1:

bond: length (Å)
O1-C2: 1.413
C2-C3: 1.504
C3-N4: 1.466
N4-C5: 1.472
C5-C6: 1.492
C6-C7: 1.461
C7-O8: 1.430
C5-C3: 1.484
O8-C6: 1.441

angle: value (degrees)
O1-C2-C3: 111.4
C2-C3-N4: 116.6
C2-C3-C5: 120.5
N4-C3-C5: 59.9
C3-N4-C5: 60.7
N4-C5-C6: 115.1
N4-C5-C3: 59.5
C6-C5-C3: 120.3
C5-C6-C7: 121.4
C5-C6-O8: 116.1
C7-C6-O8: 59.0
C6-C7-O8: 59.8
C7-O8-C6: 61.2

OC[C@H]1N[C@@H]1[C@H]1CO1:

bond: length (Å)
O1-C2: 1.410
C2-C3: 1.507
C3-N4: 1.474
N4-C5: 1.477
C5-C6: 1.488
C6-C7: 1.462
C7-O8: 1.432
C5-C3: 1.471
O8-C6: 1.429

angle: value (degrees)
O1-C2-C3: 111.5
C2-C3-N4: 113.7
C2-C3-C5: 121.0
N4-C3-C5: 60.2
C3-N4-C5: 59.8
N4-C5-C6: 118.3
N4-C5-C3: 60.0
C6-C5-C3: 120.3
C5-C6-C7: 121.6
C5-C6-O8: 115.6
C7-C6-O8: 59.4
C6-C7-O8: 59.2
C7-O8-C6: 61.4

OC[C@H]1N[C@@H]1[C@@H]1CO1:

bond: length (Å)
O1-C2: 1.410
C2-C3: 1.507
C3-N4: 1.475
N4-C5: 1.469
C5-C6: 1.490
C6-C7: 1.461
C7-O8: 1.436
C5-C3: 1.474
O8-C6: 1.428

angle: value (degrees)
O1-C2-C3: 111.2
C2-C3-N4: 113.7
C2-C3-C5: 121.2
N4-C3-C5: 59.8
C3-N4-C5: 60.1
N4-C5-C6: 118.3
N4-C5-C3: 60.1
C6-C5-C3: 119.5
C5-C6-C7: 121.2
C5-C6-O8: 115.5
C7-C6-O8: 59.6
C6-C7-O8: 59.0
C7-O8-C6: 61.3

OC[C@H]1N[C@H]1OC(F)(F)F:

bond: length (Å)
O1-C2: 1.415
C2-C3: 1.502
C3-N4: 1.482
N4-C5: 1.442
C5-O6: 1.407
O6-C7: 1.346
C7-F8: 1.339
C7-F9: 1.318
C7-F10: 1.331
C5-C3: 1.467

angle: value (degrees)
O1-C2-C3: 110.3
C2-C3-N4: 113.4
C2-C3-C5: 122.4
N4-C3-C5: 58.5
C3-N4-C5: 60.2
N4-C5-O6: 115.9
N4-C5-C3: 61.2
O6-C5-C3: 117.6
C5-O6-C7: 114.7
O6-C7-F8: 111.9
O6-C7-F9: 108.1
O6-C7-F10: 112.9
F8-C7-F9: 108.4
F8-C7-F10: 106.7

OCC[C@H]1N[C@H]1C(F)F:

bond: length (Å)
O1-C2: 1.414
C2-C3: 1.522
C3-C4: 1.509
C4-N5: 1.480
N5-C6: 1.466
C6-C7: 1.492
C7-F8: 1.358
C7-F9: 1.360
C6-C4: 1.478

angle: value (degrees)
O1-C2-C3: 111.8
C2-C3-C4: 111.4
C3-C4-N5: 117.0
C3-C4-C6: 124.7
N5-C4-C6: 59.4
C4-N5-C6: 60.2
N5-C6-C7: 114.6
N5-C6-C4: 60.4
C7-C6-C4: 121.9
C6-C7-F8: 109.4
C6-C7-F9: 109.8
F8-C7-F9: 106.9